Geometry, calculated (gas phase, Å, at the energy minimum)

**CC(C)(C)[C@@H]1C=C(c2ccccc2)C1, C14H18**

32
CC(C)(C)[C@@H]1C=C(c2ccccc2)C1
H -4.03 0.02 -1.86
H -1.19 -0.77 1.80
H -1.40 2.68 -1.80
H -1.13 -1.06 -1.96
H 3.23 -3.25 2.51
C 0.11 1.19 0.15
H 2.96 1.23 0.45
C -3.45 0.03 -0.94
H -0.36 0.45 -2.44
C -2.34 2.16 -1.63
C -2.10 0.72 -1.17
H 1.04 -2.34 1.82
C -1.34 0.77 0.16
C 4.25 -0.26 1.29
C 3.02 0.25 0.91
H -2.90 2.17 -2.57
H 0.61 2.09 -0.17
C 4.33 -1.53 1.87
H -2.92 2.72 -0.89
H 5.29 -1.92 2.18
C 0.55 0.04 0.69
H -1.94 1.35 0.87
C -1.32 -0.02 -2.24
C 3.17 -2.27 2.06
H 5.15 0.32 1.14
H -1.89 -0.04 -3.18
C -0.84 -0.57 0.79
H -3.31 -1.00 -0.61
H -1.00 -1.46 0.18
C 1.94 -1.76 1.67
H -4.03 0.55 -0.18
C 1.85 -0.49 1.09

Rotational constants (GHz): 1.993, 0.312, 0.293

**CC(C)(C)[C@@H]1C=C(c2ccco2)C1, C12H16O**

29
CC(C)(C)[C@@H]1C=C(c2ccco2)C1
C 0.72 -0.97 0.36
C -0.99 1.68 -2.55
H 1.60 -4.22 3.61
C 0.35 -0.74 -0.91
H 0.07 -1.39 -1.73
H 1.57 -1.51 3.14
C -0.73 1.66 -1.05
H -2.82 1.79 -0.53
H 0.80 -5.32 1.25
H -1.25 3.74 -0.77
C 0.49 0.77 -0.79
H 0.23 0.88 1.45
H -0.22 3.09 0.50
H -1.85 2.31 -2.78
C -1.97 1.13 -0.33
C 1.33 -3.71 2.70
H -0.13 2.06 -3.09
H -1.83 1.09 0.75
H -2.23 0.13 -0.67
C 0.91 0.49 0.70
C 1.32 -2.31 2.45
H 0.46 3.47 -1.08
C 0.94 -4.30 1.54
O 0.68 -3.36 0.59
H 1.33 1.16 -1.37
H -1.22 0.67 -2.92
C 0.92 -2.14 1.16
C -0.42 3.07 -0.57
H 1.93 0.78 0.95

Rotational constants (GHz): 2.320, 0.370, 0.351

**CC(C)C1=C[C@@H](CCl)C1, C8H13Cl**

22
CC(C)C1=C[C@@H](CCl)C1
H 1.66 0.63 -3.09
H -1.55 1.20 -0.38
H -2.69 -0.75 0.59
H 0.06 -0.10 -2.96
C -0.60 -1.42 0.29
H 1.86 1.67 -0.15
H -1.99 -1.63 2.84
H 3.14 0.84 -1.04
C 2.26 0.69 -0.40
H 1.64 -1.14 -1.33
H -0.56 1.33 1.08
C -1.68 -0.60 0.96
C -1.67 -0.66 2.47
H 2.59 0.21 0.52
H -0.42 -2.49 0.25
Cl -2.80 0.55 3.16
C -0.96 0.64 0.35
H 0.37 1.49 -2.25
H -0.68 -0.43 2.87
C 0.02 -0.36 -0.24
C 1.21 -0.16 -1.12
C 0.80 0.50 -2.43

Rotational constants (GHz): 3.370, 0.562, 0.550

**CC(C)C1=C[C@@H](CN)C1, C8H15N**

24
CC(C)C1=C[C@@H](CN)C1
H 1.02 1.42 -1.85
H -2.49 0.83 1.31
C -0.15 0.66 -0.11
H 0.96 -3.37 -0.61
H 2.28 -1.36 -0.55
C -2.09 1.78 0.95
H 2.31 -1.41 -2.30
H -2.53 1.99 -0.02
C 1.70 -1.66 -1.43
H -2.40 2.55 1.65
H 0.07 -1.41 0.68
H -0.30 0.46 2.61
C 0.41 -0.85 -1.47
C 0.54 0.65 -1.27
H -1.44 -1.15 -0.22
H 1.03 -3.41 -2.23
H -0.19 2.66 0.50
N 1.53 -3.11 -1.41
C -0.40 -0.84 -0.13
C -0.57 1.70 0.86
C 0.04 1.43 2.24
H -0.19 -1.14 -2.33
H 1.13 1.41 2.19
H -0.27 2.19 2.95

Rotational constants (GHz): 3.675, 0.767, 0.748